# Computed bond strengths of CCC(C)(C)C(C)=O (isolated molecules, 298.15 K, ±1.9 kJ/mol)

bond,radicals formed,bond dissociation enthalpy (kJ/mol)
C-C,ethyl radical ([CH2]C) + C[C](C)C(C)=O,318.9
C-C,CC[C](C)C(C)=O + methyl radical ([CH3]),325.0
C-C,CC[C](C)C + acetyl radical (C[C]=O),333.8
C-C,CCC(C)(C)[C]=O + methyl radical ([CH3]),345.9
C-C,methyl radical ([CH3]) + [CH2]C(C)(C)C(C)=O,372.6
C-H,[CH2]C(=O)C(C)(C)CC + hydrogen atom ([H]),401.5
C-H,C[CH]C(C)(C)C(C)=O + hydrogen atom ([H]),408.8
C-H,[CH2]CC(C)(C)C(C)=O + hydrogen atom ([H]),422.2
C-H,[CH2]C(C)(CC)C(C)=O + hydrogen atom ([H]),424.0